**Effects of one substituent, calculated (isolated molecules, 298.15 K, from a machine-learned potential, ±0.02 eV)**

**Bond dissociation enthalpy**

substituent: molecule; product; bond dissociation enthalpy (eV)
isopropenyl: C=C(C)CC(Br)Oc1ccccc1; C=C(C)[CH]C(Br)Oc1ccccc1 + [H]; 3.776
acetyl: CC(=O)CC(Br)Oc1ccccc1; CC(=O)[CH]C(Br)Oc1ccccc1 + [H]; 4.021
methoxy: COCC(Br)Oc1ccccc1; CO[CH]C(Br)Oc1ccccc1 + [H]; 4.023
methyl: CCC(Br)Oc1ccccc1; C[CH]C(Br)Oc1ccccc1 + [H]; 4.192
methoxymethyl: COCCC(Br)Oc1ccccc1; COC[CH]C(Br)Oc1ccccc1 + [H]; 4.268
cyanomethyl: N#CCCC(Br)Oc1ccccc1; N#CC[CH]C(Br)Oc1ccccc1 + [H]; 4.293
H: CC(Br)Oc1ccccc1; [CH2]C(Br)Oc1ccccc1 + [H]; 4.366

substituent: molecule; product; bond dissociation enthalpy (eV)
carbamoyl: CC(C)c1cccc(C(N)=O)c1; CC(C)c1[c]c(C(N)=O)ccc1 + [H]; 4.785
tert-butyl: CC(C)c1cccc(C(C)(C)C)c1; CC(C)c1[c]c(C(C)(C)C)ccc1 + [H]; 4.790
dimethylamino: CC(C)c1cccc(N(C)C)c1; CC(C)c1[c]c(N(C)C)ccc1 + [H]; 4.792
acetyl: CC(=O)c1cccc(C(C)C)c1; CC(=O)c1[c]c(C(C)C)ccc1 + [H]; 4.822
methylthio: CSc1cccc(C(C)C)c1; CSc1[c]c(C(C)C)ccc1 + [H]; 4.829
aminomethyl: CC(C)c1cccc(CN)c1; CC(C)c1[c]c(CN)ccc1 + [H]; 4.844
ethyl: CCc1cccc(C(C)C)c1; CCc1[c]c(C(C)C)ccc1 + [H]; 4.846
methyl: Cc1cccc(C(C)C)c1; Cc1[c]c(C(C)C)ccc1 + [H]; 4.847
phenyl: CC(C)c1cccc(-c2ccccc2)c1; CC(C)c1[c]c(-c2ccccc2)ccc1 + [H]; 4.849
cyclopropyl: CC(C)c1cccc(C2CC2)c1; CC(C)c1[c]c(C2CC2)ccc1 + [H]; 4.851
methoxy: COc1cccc(C(C)C)c1; COc1[c]c(C(C)C)ccc1 + [H]; 4.852
H: CC(C)c1ccccc1; CC(C)c1[c]cccc1 + [H]; 4.852
benzyl: CC(C)c1cccc(Cc2ccccc2)c1; CC(C)c1[c]c(Cc2ccccc2)ccc1 + [H]; 4.857
vinyl: C=Cc1cccc(C(C)C)c1; C=Cc1[c]c(C(C)C)ccc1 + [H]; 4.866
acetamido: CC(=O)Nc1cccc(C(C)C)c1; CC(=O)Nc1[c]c(C(C)C)ccc1 + [H]; 4.887
acetoxy: CC(=O)Oc1cccc(C(C)C)c1; CC(=O)Oc1[c]c(C(C)C)ccc1 + [H]; 4.889
methoxycarbonyl: COC(=O)c1cccc(C(C)C)c1; COC(=O)c1[c]c(C(C)C)ccc1 + [H]; 4.899
bromo: CC(C)c1cccc(Br)c1; CC(C)c1[c]c(Br)ccc1 + [H]; 4.911
chloro: CC(C)c1cccc(Cl)c1; CC(C)c1[c]c(Cl)ccc1 + [H]; 4.931
cyano: CC(C)c1cccc(C#N)c1; CC(C)c1[c]c(C#N)ccc1 + [H]; 4.933

**Hydrolysis of the C(=O)-O bond with O**

substituent: molecule; product; reaction enthalpy (eV)
amino: CSCOC(=O)NCN; CSCO + NCNC(=O)O; 0.028
H: CNC(=O)OCSC; CNC(=O)O + CSCO; 0.032
formyl: CSCOC(=O)NCC=O; CSCO + O=CCNC(=O)O; 0.034
hydroxymethyl: CSCOC(=O)NCCO; CSCO + O=C(O)NCCO; 0.037
mercapto: CSCOC(=O)NCS; CSCO + O=C(O)NCS; 0.043
benzyl: CSCOC(=O)NCCc1ccccc1; CSCO + O=C(O)NCCc1ccccc1; 0.043
fluoro: CSCOC(=O)NCF; CSCO + O=C(O)NCF; 0.045
chloro: CSCOC(=O)NCCl; CSCO + O=C(O)NCCl; 0.049
acetamido: CSCOC(=O)NCNC(C)=O; CC(=O)NCNC(=O)O + CSCO; 0.052
nitro: CSCOC(=O)NC[N+](=O)[O-]; CSCO + O=C(O)NC[N+](=O)[O-]; 0.062
cyclopropyl: CSCOC(=O)NCC1CC1; CSCO + O=C(O)NCC1CC1; 0.069
vinyl: C=CCNC(=O)OCSC; C=CCNC(=O)O + CSCO; 0.073
methyl: CCNC(=O)OCSC; CCNC(=O)O + CSCO; 0.076
ethynyl: C#CCNC(=O)OCSC; C#CCNC(=O)O + CSCO; 0.077
carbamoyl: CSCOC(=O)NCC(N)=O; CSCO + NC(=O)CNC(=O)O; 0.077
isopropyl: CSCOC(=O)NCC(C)C; CC(C)CNC(=O)O + CSCO; 0.086
bromo: CSCOC(=O)NCBr; CSCO + O=C(O)NCBr; 0.088
methylthio: CSCNC(=O)OCSC; CSCNC(=O)O + CSCO; 0.101
dimethylamino: CSCOC(=O)NCN(C)C; CN(C)CNC(=O)O + CSCO; 0.110
methylsulfonyl: CSCOC(=O)NCS(C)(=O)=O; CS(=O)(=O)CNC(=O)O + CSCO; 0.130